Conformers (computed, isolated molecules, atoms numbered as in the SMILES, hydrogens last, from a machine-learned potential, ±0.004 eV):

CP(C)c1cnc(C(=O)Nc2nnon2)c(C(F)(F)/C=N/O)n1

conformer	shape	ΔE (eV)
1	C1-P2-C4-C5 -167°; N6-C7-C8-O9 173°; C7-C8-N10-C11 178°; C8-N10-C11-N12 -178°; C7-C16-C17-F18 -56°	0.000
2	C1-P2-C4-C5 131°; N6-C7-C8-O9 166°; C7-C8-N10-C11 176°; C8-N10-C11-N12 36°; C7-C16-C17-F18 -167°	0.050
3	C1-P2-C4-C5 59°; N6-C7-C8-O9 -168°; C7-C8-N10-C11 -174°; C8-N10-C11-N12 -40°; C7-C16-C17-F18 52°	0.056
4	C1-P2-C4-C5 58°; N6-C7-C8-O9 171°; C7-C8-N10-C11 176°; C8-N10-C11-N12 38°; C7-C16-C17-F18 -57°	0.059
5	C1-P2-C4-C5 69°; N6-C7-C8-O9 113°; C7-C8-N10-C11 -15°; C8-N10-C11-N12 173°; C7-C16-C17-F18 -33°	0.173

CP(C)c1cnc(C(=O)Nc2nnon2)c(C(F)(F)/C=N\O)n1

conformer	shape	ΔE (eV)
1	C1-P2-C4-C5 130°; N6-C7-C8-O9 173°; C7-C8-N10-C11 178°; C8-N10-C11-N12 34°; C7-C16-C17-F18 71°	0.000
2	C1-P2-C4-C5 -136°; N6-C7-C8-O9 173°; C7-C8-N10-C11 176°; C8-N10-C11-N12 39°; C7-C16-C17-F18 -178°	0.004
3	C1-P2-C4-C5 -126°; N6-C7-C8-O9 -154°; C7-C8-N10-C11 -175°; C8-N10-C11-N12 175°; C7-C16-C17-F18 34°	0.057
4	C1-P2-C4-C5 -123°; N6-C7-C8-O9 -159°; C7-C8-N10-C11 -176°; C8-N10-C11-N12 175°; C7-C16-C17-F18 161°	0.126
5	C1-P2-C4-C5 -129°; N6-C7-C8-O9 120°; C7-C8-N10-C11 -18°; C8-N10-C11-N12 172°; C7-C16-C17-F18 -160°	0.131

CP(C)c1cnc(/C=N\O)c(NCC#C[C@H]2CS2)c1

conformer	shape	ΔE (eV)
1	C1-P2-C4-C5 -65°; N6-C7-C8-N9 8°; C8-N9-O10-H28 -5°; C7-C11-N12-C13 168°; C11-N12-C13-C14 -59°; hydrogen bond O10-H···N6 1.72 Å	0.000
2	C1-P2-C4-C5 -113°; N6-C7-C8-N9 -136°; C8-N9-O10-H28 176°; C7-C11-N12-C13 -172°; C11-N12-C13-C14 -76°; hydrogen bond N12-H···O10 1.90 Å	0.029
3	C1-P2-C4-C5 -61°; N6-C7-C8-N9 7°; C8-N9-O10-H28 -4°; C7-C11-N12-C13 170°; C11-N12-C13-C14 -62°; hydrogen bond O10-H···N6 1.72 Å	0.054
4	C1-P2-C4-C5 -112°; N6-C7-C8-N9 -7°; C8-N9-O10-H28 4°; C7-C11-N12-C13 -169°; C11-N12-C13-C14 171°; hydrogen bond O10-H···N6 1.72 Å	0.079